**Deprotonation enthalpies, calculated (isolated molecules, 298.15 K, ±0.02 eV)**

CC(C)C1CCC(C(N)=O)CC1

ion formed	atom	deprotonation enthalpy (eV)
CC(C)C1CCC(C([NH-])=O)CC1	N	15.581
CC(C)C1CC[C-](C(N)=O)CC1	C	16.243

O=[N+]([O-])CNS(=O)(=O)c1cccc(O)c1

ion formed	atom	deprotonation enthalpy (eV)
O=[N+]([O-])C[N-]S(=O)(=O)c1cccc(O)c1	N	14.244
O=[N+]([O-])[CH-]NS(=O)(=O)c1cccc(O)c1	C	14.406
O=[N+]([O-])CNS(=O)(=O)c1cccc([O-])c1	O	14.440

CS(=O)(=O)C(C=O)NC(=O)c1ccccc1

ion formed	atom	deprotonation enthalpy (eV)
CS(=O)(=O)[C-](C=O)NC(=O)c1ccccc1	C	14.230
CS(=O)(=O)C(C=O)[N-]C(=O)c1ccccc1	N	14.394
[CH2-]S(=O)(=O)C(C=O)NC(=O)c1ccccc1	C	15.281

CC(C#N)CCN

ion formed	atom	deprotonation enthalpy (eV)
C[C-](C#N)CCN	C	16.148
CC(C#N)CC[NH-]	N	16.655

C#Cc1ccc2nc(N)[nH]c2c1

ion formed	atom	deprotonation enthalpy (eV)
C#Cc1ccc2nc(N)[n-]c2c1	N	14.517
C#Cc1ccc2nc([NH-])[nH]c2c1	N	14.918
[C-]#Cc1ccc2nc(N)[nH]c2c1	C	16.189